# Bond dissociation enthalpies, computed (gas phase, 298.15 K, some bonds left out, ±2 kJ/mol)

## OOCCCF

bond: radicals formed; bond dissociation enthalpy (kJ/mol)
O-O: hydroxyl radical, [OH] + [O]CCCF; 186
C-O: [O]O + [CH2]CCF; 297
O-H: [O]OCCCF + hydrogen atom, [H]; 358
C-C: [CH2]COO + [CH2]F; 391
C-H: OOC[CH]CF + hydrogen atom, [H]; 417
C-H: OOCC[CH]F + hydrogen atom, [H]; 419
C-F: [CH2]CCOO + fluorine atom, [F]; 475

## C#CC1CCCC([N+](=O)[O-])O1

C-N: C#CC1CCC[CH]O1 + O=[N+][O-]; 250
C-H: C#C[C]1CCCC([N+](=O)[O-])O1 + hydrogen atom, [H]; 362
C-H: C#CC1C[CH]CC([N+](=O)[O-])O1 + hydrogen atom, [H]; 418
C-H: C#CC1[CH]CCC([N+](=O)[O-])O1 + hydrogen atom, [H]; 424
C-C: [C]#C + O=[N+]([O-])C1CCC[CH]O1; 505
C-H: [C]#CC1CCCC([N+](=O)[O-])O1 + hydrogen atom, [H]; 559

## O=[N+]([O-])c1coc([N+](=O)[O-])n1

C-N: O=[N+]([O-])c1co[c]n1 + O=[N+][O-]; 278
C-N: O=[N+][O-] + O=[N+]([O-])c1n[c]co1; 298
C-H: O=[N+]([O-])c1[c]oc([N+](=O)[O-])n1 + hydrogen atom, [H]; 522

## C=CCNC(=O)COC(C)=O

C-H: C=C[CH]NC(=O)COC(C)=O + hydrogen atom, [H]; 332
C-N: allyl radical, [CH2]C=C + CC(=O)OCC([NH])=O; 344
C-O: [CH2]C(=O)NCC=C + CC([O])=O; 354
C-C: C=CCN[C]=O + [CH2]OC(C)=O; 361
C-H: C=CCNC(=O)[CH]OC(C)=O + hydrogen atom, [H]; 389
C-C: vinyl radical, [CH]=C + [CH2]NC(=O)COC(C)=O; 392
C-C: C=CCNC(=O)CO[C]=O + methyl radical, [CH3]; 397
C-O: C=CCNC(=O)C[O] + acetyl radical, C[C]=O; 410
C-N: C=CC[NH] + CC(=O)OC[C]=O; 411
C-H: [CH2]C(=O)OCC(=O)NCC=C + hydrogen atom, [H]; 413
N-H: C=CC[N]C(=O)COC(C)=O + hydrogen atom, [H]; 453
C-H: C=[C]CNC(=O)COC(C)=O + hydrogen atom, [H]; 457
C-H: [CH]=CCNC(=O)COC(C)=O + hydrogen atom, [H]; 468

## FC(F)(F)CNCC1CC1

C-N: [NH]CC(F)(F)F + [CH2]C1CC1; 344
C-N: [CH2]C(F)(F)F + [NH]CC1CC1; 356
C-H: FC(F)(F)CN[CH]C1CC1 + hydrogen atom, [H]; 384
C-H: FC(F)(F)[CH]NCC1CC1 + hydrogen atom, [H]; 385
C-C: [CH2]NCC(F)(F)F + [CH]1CC1; 387
C-C: F[C](F)F + [CH2]NCC1CC1; 387
N-H: FC(F)(F)C[N]CC1CC1 + hydrogen atom, [H]; 401
C-H: FC(F)(F)CNC[C]1CC1 + hydrogen atom, [H]; 451
C-H: FC(F)(F)CNCC1[CH]C1 + hydrogen atom, [H]; 456
C-F: fluorine atom, [F] + F[C](F)CNCC1CC1; 532

## COC(=O)Cc1cccc(-c2ccc(C)cc2)c1

C-C: CO[C]=O + [CH2]c1cccc(-c2ccc(C)cc2)c1; 339
C-H: COC(=O)[CH]c1cccc(-c2ccc(C)cc2)c1 + hydrogen atom, [H]; 353
C-O: methyl radical, [CH3] + Cc1ccc(-c2cccc(CC([O])=O)c2)cc1; 367
C-H: [CH2]c1ccc(-c2cccc(CC(=O)OC)c2)cc1 + hydrogen atom, [H]; 372
C-C: [CH2]C(=O)OC + Cc1ccc(-c2c[c]ccc2)cc1; 412
C-H: [CH2]OC(=O)Cc1cccc(-c2ccc(C)cc2)c1 + hydrogen atom, [H]; 416
C-O: methoxy radical, C[O] + Cc1ccc(-c2cccc(C[C]=O)c2)cc1; 420
C-C: COC(=O)Cc1cccc(-c2cc[c]cc2)c1 + methyl radical, [CH3]; 433
C-H: COC(=O)Cc1cccc(-c2[c]cc(C)cc2)c1 + hydrogen atom, [H]; 470
C-H: COC(=O)Cc1cccc(-c2c[c]c(C)cc2)c1 + hydrogen atom, [H]; 471
C-H: COC(=O)Cc1c[c]cc(-c2ccc(C)cc2)c1 + hydrogen atom, [H]; 471
C-H: COC(=O)Cc1cc[c]c(-c2ccc(C)cc2)c1 + hydrogen atom, [H]; 472
C-H: COC(=O)Cc1[c]c(-c2ccc(C)cc2)ccc1 + hydrogen atom, [H]; 472
C-H: COC(=O)Cc1[c]ccc(-c2ccc(C)cc2)c1 + hydrogen atom, [H]; 474
C-C: COC(=O)Cc1c[c]ccc1 + Cc1cc[c]cc1; 496

## CS(=O)(=O)C1CCCCN1

C-S: methyl radical, [CH3] + O=[S](=O)C1CCCCN1; 274
C-S: C[S](=O)=O + [CH]1CCCCN1; 279
C-H: CS(=O)(=O)[C]1CCCCN1 + hydrogen atom, [H]; 366
C-H: CS(=O)(=O)C1CCC[CH]N1 + hydrogen atom, [H]; 388
N-H: CS(=O)(=O)C1CCCC[N]1 + hydrogen atom, [H]; 406
C-H: CS(=O)(=O)C1C[CH]CCN1 + hydrogen atom, [H]; 416
C-H: CS(=O)(=O)C1[CH]CCCN1 + hydrogen atom, [H]; 418
C-H: CS(=O)(=O)C1CC[CH]CN1 + hydrogen atom, [H]; 419
C-H: [CH2]S(=O)(=O)C1CCCCN1 + hydrogen atom, [H]; 436

## NC(=O)c1cc2ccccc2[nH]1

N-H: NC(=O)C1=Cc2ccccc2[N]1 + hydrogen atom, [H]; 384
C-N: amino radical, [NH2] + O=[C]c1cc2ccccc2[nH]1; 419
N-H: [NH]C(=O)c1cc2ccccc2[nH]1 + hydrogen atom, [H]; 464
C-C: N[C]=O + [c]1cc2ccccc2[nH]1; 465
C-H: NC(=O)c1cc2c[c]ccc2[nH]1 + hydrogen atom, [H]; 473
C-H: NC(=O)c1[c]c2ccccc2[nH]1 + hydrogen atom, [H]; 498